Electron affinities of radicals (calculated, isolated molecules, 298.15 K, ±0.03 eV)

| radical | anion | electron affinity (eV) |
| --- | --- | --- |
| N#Cc1ccc2cc(C([O])=O)oc2c1 | N#Cc1ccc2cc(C(=O)[O-])oc2c1 | 4.269 |